Bonds broken and formed (calculated, gas phase, 298.15 K, bond dissociation enthalpies in kcal/mol, ±0.7 kcal/mol):

Fc1ccc(C(Br)CCc2cccs2)cc1 + bromine, BrBr -> BrCc1cccs1 + Fc1ccc(C(Br)CBr)cc1
Broken: C-C in Fc1ccc(C(Br)CCc2cccs2)cc1 74.7, Br-Br in bromine, BrBr 46.0
Formed: C-Br in BrCc1cccs1 55.2, C-Br in Fc1ccc(C(Br)CBr)cc1 68.6
ΔH = 120.7 - 123.8 = -3.1 kcal/mol